Electron affinities of radicals, computed (gas phase, 298.15 K, ±2 kJ/mol)

{"radical": "CCC([O])C=Cc1ccncc1", "anion": "CCC([O-])C=Cc1ccncc1", "electron_affinity_kj_per_mol": 244.1}